**Computed enthalpies of isomers (isolated molecules, 298.15 K)**

C13H17NO2 (±3 kJ/mol)

isomer: relative enthalpy (kJ/mol)
CC(=O)N[C@@H]1CCC[C@H](c2ccccc2)O1: 0
CO/C(Cc1ccccc1)=N/CCC(C)=O: 95
CO/C(CC(C)=O)=N/CCc1ccccc1: 96
COc1ccc([C@@H]2CC[C@H]2NC(C)=O)cc1: 103
O=CN(COc1ccccc1)CC1CCC1: 153
CC[C@@H]1CC[C@@H](c2ccc([N+](=O)[O-])cc2)C1: 281

C15H12N2 (±1.1 kJ/mol)

N#Cc1ccc(/C=C/c2ccc(N)cc2)cc1: 0
N#Cc1ccc(/C=C\c2ccc(N)cc2)cc1: 13

C13H16O (±3 kJ/mol)

c1ccc2c(c1)CCC[C@@H]1CCO[C@@H]21: 0
CCC/C=C/c1cccc(C(C)=O)c1: 24
CC(=O)c1cccc(CC2CCC2)c1: 55
C=C(/C=C/CCO)c1ccc(C)cc1: 90
COc1ccc([C@H]2[C@@H]3CCC[C@@H]32)cc1: 105
c1ccc(O[C@@H]2CC[C@H]2C2CC2)cc1: 179

C11H16O2 (±2 kJ/mol)

COc1ccc(C[C@@H](C)CO)cc1: 0
COC(C)(OC)c1ccc(C)cc1: 3
CC(=O)[C@@H]1CC[C@H](C2CCC2)C1=O: 16
CC(=O)O/C=C/C=C/C=C/C(C)C: 44
CC#C/C(O)=C/C(=O)CC(C)(C)C: 93
C=CCC(=O)O[C@@H](C=C)C1CCC1: 120
C=C/C=C(\COC)C(=O)C1CCC1: 191
C#CC/C=C/CO[C@@H](C=C)CCO: 296

C10H9N3O (±1 kJ/mol)

N#Cc1ccc([C@@H]2NC(=O)[C@H]2N)cc1: 0
N#Cc1ccc([C@@H]2NC(=O)[C@@H]2N)cc1: 1

C8H15BBrNO2 (±1 kJ/mol)

OB(O)[C@@H]1CC[C@@H]2C[C@H](Br)C[C@H]2N1: 0
OB(O)[C@@H]1CC[C@H]2C[C@@H](Br)C[C@@H]2N1: 8
OB(O)[C@@H]1CC[C@@H]2C[C@@H](Br)C[C@@H]2N1: 15
OB(O)[C@@H]1CC[C@@H]2C[C@@H](Br)C[C@H]2N1: 16

C12H10ClNO (±1 kJ/mol)

C#CC[C@@H]1C(=O)N[C@H]1c1ccc(Cl)cc1: 0
C#CC[C@@H]1C(=O)N[C@@H]1c1ccc(Cl)cc1: 2

C9H19N (±1.9 kJ/mol)

C[C@@H]1CCC[C@@H](N)C[C@H]1C: 0
CC(C)(C)NC1CCCC1: 16
CCN1CC[C@@H](C(C)C)C1: 31
CN(C)/C=C/CC(C)(C)C: 78
C[C@@H](CCC1CC1)N(C)C: 144